Computed tautomeric equilibria (gas phase, 298.15 K, ±0.016 eV)

| tautomer A | tautomer B | ΔH (A to B) (eV) | ΔG (A to B) (eV) | B at equilibrium (%) |
| --- | --- | --- | --- | --- |
| CCC(CC#N)C(C)=O | C=C(O)C(CC)CC#N | 0.464 | 0.478 | <1 |
| CCC(CC#N)C(C)=O | CCC(CC#N)=C(C)O | 0.495 | 0.480 | <1 |
| COC(=O)C(N)CO | COC(O)C(N)C=O | 0.642 | 0.649 | <1 |
| COC(=O)C(N)CO | COC(O)=C(N)CO | 1.058 | 1.048 | <1 |
| COC(=O)C(N)CO | COC(O)C(=N)CO | 0.894 | 0.893 | <1 |
| COC(=O)C(N)CO | COC(O)C(N)=CO | 0.941 | 0.925 | <1 |
| CSCCCC(N)=O | CSCCCC(=N)O | 0.581 | 0.587 | <1 |
| CSCCCC(N)=O | CSCCC=C(N)O | 1.081 | 1.023 | <1 |
| NC(=O)C1CCN1 | N=C(O)C1CCN1 | 0.523 | 0.549 | <1 |
| NC(=O)C1CCN1 | NC(O)=C1CCN1 | 1.225 | 1.203 | <1 |